Conformers (computed, isolated molecules, atoms numbered as in the SMILES, hydrogens last, machine-learned potential, ±0.004 eV):

**C#C/C(=C\C=C)C(=O)C(C)(C)C**

conformer,shape,energy above the lowest (eV)
1,C3-C4-C5-C6 180°; C2-C3-C7-O8 173°; C3-C7-C9-C10 -177°,0.000
2,C3-C4-C5-C6 179°; C2-C3-C7-O8 167°; C3-C7-C9-C10 -54°,0.001

**C#C/C(=C/C=C)C(=O)CC(=O)O**

conformer,shape,energy above the lowest (eV)
1,C3-C4-C5-C6 -179°; C2-C3-C7-O8 -169°; C3-C7-C9-C10 65°; C7-C9-C10-O11 16°; C9-C10-O12-H20 -178°,0.000
2,C3-C4-C5-C6 -179°; C2-C3-C7-O8 171°; C3-C7-C9-C10 -172°; C7-C9-C10-O11 171°; C9-C10-O12-H20 4°; hydrogen bond O12-H···O8 1.72 Å,0.001
3,C3-C4-C5-C6 -180°; C2-C3-C7-O8 -175°; C3-C7-C9-C10 64°; C7-C9-C10-O11 -157°; C9-C10-O12-H20 179°,0.016

**C#C/C(=C\C=C)C(=O)CC=C**

conformer,shape,energy above the lowest (eV)
1,C3-C4-C5-C6 -180°; C2-C3-C7-O8 -177°; C3-C7-C9-C10 177°; C7-C9-C10-C11 -129°,0.000
2,C3-C4-C5-C6 180°; C2-C3-C7-O8 -178°; C3-C7-C9-C10 88°; C7-C9-C10-C11 -116°,0.015
3,C3-C4-C5-C6 180°; C2-C3-C7-O8 -174°; C3-C7-C9-C10 72°; C7-C9-C10-C11 111°,0.015
4,C3-C4-C5-C6 -180°; C2-C3-C7-O8 -177°; C3-C7-C9-C10 76°; C7-C9-C10-C11 21°,0.040
5,C3-C4-C5-C6 -180°; C2-C3-C7-O8 -2°; C3-C7-C9-C10 -177°; C7-C9-C10-C11 127°,0.093

**C#C/C(=C/C=C)C(=O)CCO**

conformer,shape,energy above the lowest (eV)
1,C3-C4-C5-C6 179°; C2-C3-C7-O8 177°; C3-C7-C9-C10 -177°; C7-C9-C10-O11 -64°; C9-C10-O11-H21 67°; hydrogen bond O11-H···O8 2.16 Å,0.000
2,C3-C4-C5-C6 180°; C2-C3-C7-O8 163°; C3-C7-C9-C10 -163°; C7-C9-C10-O11 74°; C9-C10-O11-H21 -158°,0.125
3,C3-C4-C5-C6 180°; C2-C3-C7-O8 173°; C3-C7-C9-C10 -180°; C7-C9-C10-O11 176°; C9-C10-O11-H21 67°,0.135

**C#C/C(=C\C=C)C(=O)CCO**

conformer,shape,energy above the lowest (eV)
1,C3-C4-C5-C6 180°; C2-C3-C7-O8 179°; C3-C7-C9-C10 -177°; C7-C9-C10-O11 -64°; C9-C10-O11-H21 67°; hydrogen bond O11-H···O8 2.16 Å,0.000
2,C3-C4-C5-C6 -179°; C2-C3-C7-O8 2°; C3-C7-C9-C10 178°; C7-C9-C10-O11 65°; C9-C10-O11-H21 -68°; hydrogen bond O11-H···O8 2.16 Å,0.080
3,C3-C4-C5-C6 180°; C2-C3-C7-O8 -180°; C3-C7-C9-C10 -180°; C7-C9-C10-O11 176°; C9-C10-O11-H21 68°,0.137
4,C3-C4-C5-C6 -179°; C2-C3-C7-O8 -170°; C3-C7-C9-C10 73°; C7-C9-C10-O11 52°; C9-C10-O11-H21 50°,0.146

**C#C/C(=C/C=C)C(=O)CO**

conformer,shape,energy above the lowest (eV)
1,C3-C4-C5-C6 -180°; C2-C3-C7-O8 179°; C3-C7-C9-O10 -180°; C7-C9-O10-H18 0°; hydrogen bond O10-H···O8 1.99 Å,0.000
2,C3-C4-C5-C6 180°; C2-C3-C7-O8 -155°; C3-C7-C9-O10 46°; C7-C9-O10-H18 -75°,0.164
3,C3-C4-C5-C6 -179°; C2-C3-C7-O8 155°; C3-C7-C9-O10 -55°; C7-C9-O10-H18 -70°,0.256